Conformers, computed (isolated molecules, atoms numbered as in the SMILES, hydrogens last, machine-learned potential, ±0.4 kJ/mol)

**Cc1ccc(-c2cccc([Si](C)(C)C)c2)cc1**

{"conformer": "1", "shape": "C4-C5-C6-C7 141°; C9-C10-Si11-C12 116°", "relative_energy_kj_per_mol": 0.00}
{"conformer": "2", "shape": "C4-C5-C6-C7 -142°; C9-C10-Si11-C12 -179°", "relative_energy_kj_per_mol": 0.04}

**C=Cc1ccc2c(C3CC3)c[nH]c2c1**

{"conformer": "1", "shape": "C1-C2-C3-C4 1°; C6-C7-C8-C9 -76°", "relative_energy_kj_per_mol": 0.00}
{"conformer": "2", "shape": "C1-C2-C3-C4 -2°; C6-C7-C8-C9 34°", "relative_energy_kj_per_mol": 2.37}
{"conformer": "3", "shape": "C1-C2-C3-C4 170°; C6-C7-C8-C9 36°", "relative_energy_kj_per_mol": 3.97}